Conformers (calculated, gas phase, atoms numbered as in the SMILES, hydrogens last, from a machine-learned potential, ±0.4 kJ/mol)

C[Si](C)(C)[C@@H]1CC[C@@H](OC(=O)c2nn[nH]n2)[C@@H]2CCCC[C@@H]21

conformer: shape, energy above the lowest (kJ/mol)
1: C1-Si2-C5-C6 167°; C7-C8-O9-C10 -85°; C8-O9-C10-O11 1°; O9-C10-C12-N13 3°; Si2 on C5 equatorial; O9 on C8 equatorial; C18 on C17 equatorial; C21 on C22 axial; C8 on C17 axial; C5 on C22 equatorial, 0.00
2: C1-Si2-C5-C6 -75°; C7-C8-O9-C10 -86°; C8-O9-C10-O11 -1°; O9-C10-C12-N13 177°; Si2 on C5 equatorial; O9 on C8 equatorial; C18 on C17 equatorial; C21 on C22 axial; C8 on C17 axial; C5 on C22 equatorial, 1.27
3: C1-Si2-C5-C6 165°; C7-C8-O9-C10 -129°; C8-O9-C10-O11 0°; O9-C10-C12-N13 178°; Si2 on C5 equatorial; O9 on C8 equatorial; C18 on C17 equatorial; C21 on C22 axial; C8 on C17 axial; C5 on C22 equatorial, 1.84

C[Si](C)(C)[C@@H]1CC[C@@H](OC(=O)c2nn[nH]n2)[C@H]2CCCC[C@@H]21

1: C1-Si2-C5-C6 -62°; C7-C8-O9-C10 -80°; C8-O9-C10-O11 -1°; O9-C10-C12-N13 -5°, 0.00
2: C1-Si2-C5-C6 59°; C7-C8-O9-C10 -80°; C8-O9-C10-O11 1°; O9-C10-C12-N13 179°, 1.86
3: C1-Si2-C5-C6 86°; C7-C8-O9-C10 -84°; C8-O9-C10-O11 1°; O9-C10-C12-N13 -1°, 4.10
4: C1-Si2-C5-C6 -46°; C7-C8-O9-C10 -83°; C8-O9-C10-O11 0°; O9-C10-C12-N13 -1°, 6.24
5: C1-Si2-C5-C6 -46°; C7-C8-O9-C10 -153°; C8-O9-C10-O11 -1°; O9-C10-C12-N13 2°, 9.84

COC(=O)O/N=C\c1ccco1

1: C1-O2-C3-O4 0°; O2-C3-O5-N6 -180°; C3-O5-N6-C7 180°; N6-C7-C8-C9 0°, 0.00
2: C1-O2-C3-O4 0°; O2-C3-O5-N6 0°; C3-O5-N6-C7 180°; N6-C7-C8-C9 0°, 4.20
3: C1-O2-C3-O4 0°; O2-C3-O5-N6 -180°; C3-O5-N6-C7 -180°; N6-C7-C8-C9 -180°, 12.98
4: C1-O2-C3-O4 0°; O2-C3-O5-N6 0°; C3-O5-N6-C7 180°; N6-C7-C8-C9 -180°, 18.75
5: C1-O2-C3-O4 -180°; O2-C3-O5-N6 -180°; C3-O5-N6-C7 -180°; N6-C7-C8-C9 0°, 21.23